Proton affinities of CC(=O)OCC(=O)C=CCC(=O)O (calculated, gas phase, 298.15 K, machine-learned potential, ±0.02 eV)

ion formed                   atom  proton affinity (eV)
CC(=[OH+])OCC(=O)C=CCC(=O)O  O     9.121
CC(=O)OCC(=[OH+])C=CCC(=O)O  O     9.054